Bond dissociation enthalpy by substituent, computed (isolated molecules, 298.15 K, machine-learned potential, ±0.5 kcal/mol)

| substituent | molecule | product | bond dissociation enthalpy (kcal/mol) |
| --- | --- | --- | --- |
| acetyl | C#CC1CCN(C(C)=O)CC1 | C#CC1C[CH]N(C(C)=O)CC1 + [H] | 93.7 |
| trifluoromethyl | C#CC1CCN(C(F)(F)F)CC1 | C#CC1C[CH]N(C(F)(F)F)CC1 + [H] | 95.2 |
| formyl | C#CC1CCN(C=O)CC1 | C#CC1C[CH]N(C=O)CC1 + [H] | 94.0 |
| methyl | C#CC1CCN(C)CC1 | C#CC1C[CH]N(C)CC1 + [H] | 92.0 |
| carboxy | C#CC1CCN(C(=O)O)CC1 | C#CC1C[CH]N(C(=O)O)CC1 + [H] | 97.1 |
| carbamoyl | C#CC1CCN(C(N)=O)CC1 | C#CC1C[CH]N(C(N)=O)CC1 + [H] | 92.0 |
| ethynyl | C#CC1CCN(C#C)CC1 | C#CC1C[CH]N(C#C)CC1 + [H] | 93.4 |
| methoxy | C#CC1CCN(OC)CC1 | C#CC1C[CH]N(OC)CC1 + [H] | 95.0 |
| mercapto | C#CC1CCN(S)CC1 | C#CC1C[CH]N(S)CC1 + [H] | 93.6 |
| hydroxymethyl | C#CC1CCN(CO)CC1 | C#CC1C[CH]N(CO)CC1 + [H] | 92.2 |
| cyclopropyl | C#CC1CCN(C2CC2)CC1 | C#CC1C[CH]N(C2CC2)CC1 + [H] | 92.5 |
| amino | C#CC1CCN(N)CC1 | C#CC1C[CH]N(N)CC1 + [H] | 92.7 |
| methylthio | C#CC1CCN(SC)CC1 | C#CC1C[CH]N(SC)CC1 + [H] | 92.8 |
| acetoxy | C#CC1CCN(OC(C)=O)CC1 | C#CC1C[CH]N(OC(C)=O)CC1 + [H] | 94.5 |
| methylsulfonyl | C#CC1CCN(S(C)(=O)=O)CC1 | C#CC1C[CH]N(S(C)(=O)=O)CC1 + [H] | 95.0 |
| phenyl | C#CC1CCN(c2ccccc2)CC1 | C#CC1C[CH]N(c2ccccc2)CC1 + [H] | 90.4 |
| vinyl | C#CC1CCN(C=C)CC1 | C#CC1C[CH]N(C=C)CC1 + [H] | 91.8 |
| H | C#CC1CCNCC1 | C#CC1C[CH]NCC1 + [H] | 91.5 |
| chloro | C#CC1CCN(Cl)CC1 | C#CC1C[CH]N(Cl)CC1 + [H] | 95.4 |
| dimethylamino | C#CC1CCN(N(C)C)CC1 | C#CC1C[CH]N(N(C)C)CC1 + [H] | 92.0 |
| ethyl | C#CC1CCN(CC)CC1 | C#CC1C[CH]N(CC)CC1 + [H] | 91.9 |
| aminomethyl | C#CC1CCN(CN)CC1 | C#CC1C[CH]N(CN)CC1 + [H] | 92.6 |
| methoxycarbonyl | C#CC1CCN(C(=O)OC)CC1 | C#CC1C[CH]N(C(=O)OC)CC1 + [H] | 93.3 |
| benzyl | C#CC1CCN(Cc2ccccc2)CC1 | C#CC1C[CH]N(Cc2ccccc2)CC1 + [H] | 92.1 |
| isopropyl | C#CC1CCN(C(C)C)CC1 | C#CC1C[CH]N(C(C)C)CC1 + [H] | 91.7 |
| acetamido | C#CC1CCN(NC(C)=O)CC1 | C#CC1C[CH]N(NC(C)=O)CC1 + [H] | 93.9 |
| nitro | C#CC1CCN([N+](=O)[O-])CC1 | C#CC1C[CH]N([N+](=O)[O-])CC1 + [H] | 93.0 |
| cyano | C#CC1CCN(C#N)CC1 | C#CC1C[CH]N(C#N)CC1 + [H] | 94.7 |
| hydroxy | C#CC1CCN(O)CC1 | C#CC1C[CH]N(O)CC1 + [H] | 95.2 |

| substituent | molecule | product | bond dissociation enthalpy (kcal/mol) |
| --- | --- | --- | --- |
| vinyl | C=CN1CCC(OC(C)=O)CC1 | C=CN1CC[C](OC(C)=O)CC1 + [H] | 99.8 |
| hydroxy | CC(=O)OC1CCN(O)CC1 | CC(=O)O[C]1CCN(O)CC1 + [H] | 99.7 |
| carbamoyl | CC(=O)OC1CCN(C(N)=O)CC1 | CC(=O)O[C]1CCN(C(N)=O)CC1 + [H] | 99.3 |
| hydroxymethyl | CC(=O)OC1CCN(CO)CC1 | CC(=O)O[C]1CCN(CO)CC1 + [H] | 98.1 |
| H | CC(=O)OC1CCNCC1 | CC(=O)O[C]1CCNCC1 + [H] | 99.5 |
| aminomethyl | CC(=O)OC1CCN(CN)CC1 | CC(=O)O[C]1CCN(CN)CC1 + [H] | 97.1 |
| dimethylamino | CC(=O)OC1CCN(N(C)C)CC1 | CC(=O)O[C]1CCN(N(C)C)CC1 + [H] | 99.7 |
| methyl | CC(=O)OC1CCN(C)CC1 | CC(=O)O[C]1CCN(C)CC1 + [H] | 99.6 |
| methylthio | CSN1CCC(OC(C)=O)CC1 | CSN1CC[C](OC(C)=O)CC1 + [H] | 99.7 |
| bromo | CC(=O)OC1CCN(Br)CC1 | CC(=O)O[C]1CCN(Br)CC1 + [H] | 99.7 |
| acetamido | CC(=O)NN1CCC(OC(C)=O)CC1 | CC(=O)NN1CC[C](OC(C)=O)CC1 + [H] | 98.8 |
| ethynyl | C#CN1CCC(OC(C)=O)CC1 | C#CN1CC[C](OC(C)=O)CC1 + [H] | 99.7 |
| phenyl | CC(=O)OC1CCN(c2ccccc2)CC1 | CC(=O)O[C]1CCN(c2ccccc2)CC1 + [H] | 99.7 |
| benzyl | CC(=O)OC1CCN(Cc2ccccc2)CC1 | CC(=O)O[C]1CCN(Cc2ccccc2)CC1 + [H] | 99.6 |
| acetyl | CC(=O)OC1CCN(C(C)=O)CC1 | CC(=O)O[C]1CCN(C(C)=O)CC1 + [H] | 99.4 |
| methoxy | CON1CCC(OC(C)=O)CC1 | CON1CC[C](OC(C)=O)CC1 + [H] | 99.7 |
| methylsulfonyl | CC(=O)OC1CCN(S(C)(=O)=O)CC1 | CC(=O)O[C]1CCN(S(C)(=O)=O)CC1 + [H] | 99.7 |
| tert-butyl | CC(=O)OC1CCN(C(C)(C)C)CC1 | CC(=O)O[C]1CCN(C(C)(C)C)CC1 + [H] | 99.6 |
| fluoro | CC(=O)OC1CCN(F)CC1 | CC(=O)O[C]1CCN(F)CC1 + [H] | 99.9 |
| cyclopropyl | CC(=O)OC1CCN(C2CC2)CC1 | CC(=O)O[C]1CCN(C2CC2)CC1 + [H] | 99.4 |
| mercapto | CC(=O)OC1CCN(S)CC1 | CC(=O)O[C]1CCN(S)CC1 + [H] | 99.7 |
| formyl | CC(=O)OC1CCN(C=O)CC1 | CC(=O)O[C]1CCN(C=O)CC1 + [H] | 99.5 |
| ethyl | CCN1CCC(OC(C)=O)CC1 | CCN1CC[C](OC(C)=O)CC1 + [H] | 99.7 |
| isopropyl | CC(=O)OC1CCN(C(C)C)CC1 | CC(=O)O[C]1CCN(C(C)C)CC1 + [H] | 99.5 |
| methoxycarbonyl | COC(=O)N1CCC(OC(C)=O)CC1 | COC(=O)N1CC[C](OC(C)=O)CC1 + [H] | 99.4 |
| trifluoromethyl | CC(=O)OC1CCN(C(F)(F)F)CC1 | CC(=O)O[C]1CCN(C(F)(F)F)CC1 + [H] | 99.7 |
| chloro | CC(=O)OC1CCN(Cl)CC1 | CC(=O)O[C]1CCN(Cl)CC1 + [H] | 99.8 |
| cyano | CC(=O)OC1CCN(C#N)CC1 | CC(=O)O[C]1CCN(C#N)CC1 + [H] | 99.8 |
| amino | CC(=O)OC1CCN(N)CC1 | CC(=O)O[C]1CCN(N)CC1 + [H] | 99.7 |
| carboxy | CC(=O)OC1CCN(C(=O)O)CC1 | CC(=O)O[C]1CCN(C(=O)O)CC1 + [H] | 99.4 |
| acetoxy | CC(=O)OC1CCN(OC(C)=O)CC1 | CC(=O)O[C]1CCN(OC(C)=O)CC1 + [H] | 99.8 |
| nitro | CC(=O)OC1CCN([N+](=O)[O-])CC1 | CC(=O)O[C]1CCN([N+](=O)[O-])CC1 + [H] | 99.3 |